A distorted molecule, calculated positions (Å) and forces (eV/Å, ±0.009). Atoms in the order of the SMILES, hydrogens last

CC(=O)N[C@H](CO)CCN

Energy above the relaxed shape: 1.02 eV

24
positions, forces
C 0.73 1.71 2.52 -0.09 0.58 0.38
C 1.16 0.73 1.45 0.73 1.16 1.23
O 2.35 0.45 1.39 0.31 -0.54 -0.43
N 0.22 0.26 0.62 0.92 -0.37 0.99
C 0.55 -0.80 -0.27 0.42 -1.00 -2.84
C 1.26 -0.27 -1.53 2.42 3.72 3.25
O 2.72 -0.13 -1.29 -1.76 -1.07 -3.24
C -0.69 -1.50 -0.76 -2.04 1.60 2.48
C -1.79 -0.58 -1.31 1.76 2.35 -0.36
N -2.43 0.17 -0.24 -1.34 0.61 0.82
H 1.30 2.69 2.36 -1.04 -1.35 0.20
H 1.06 1.29 3.50 -0.22 0.34 -0.79
H -0.38 1.82 2.54 0.80 0.33 0.03
H -0.72 0.54 0.81 -0.76 -0.20 -0.43
H 1.23 -1.60 0.07 -0.31 0.81 0.79
H 0.91 0.77 -1.74 -0.15 -0.79 -0.11
H 1.16 -0.87 -2.33 -0.39 -2.06 -2.60
H 2.79 0.05 -0.39 0.42 0.64 2.90
H -1.10 -2.05 0.11 -0.19 -0.03 -0.32
H -0.53 -2.18 -1.51 1.05 -1.86 -1.71
H -1.31 0.19 -2.05 -0.81 -1.26 1.35
H -2.49 -1.11 -1.87 -1.07 -1.16 -1.02
H -3.00 -0.46 0.37 0.55 0.60 -0.81
H -3.08 0.91 -0.58 0.78 -1.05 0.25